# Conformers (computed, isolated molecules, atoms numbered as in the SMILES, hydrogens last, machine-learned potential, ±0.4 kJ/mol)

## NCC[C@@H](F)c1cccs1

conformer: shape, energy above the lowest (kJ/mol)
- 1: H11-N1-C2-C3 -163°; N1-C2-C3-C4 -58°; C2-C3-C4-F5 -178°; C3-C4-C6-C7 122°, 0.00
- 2: H11-N1-C2-C3 -169°; N1-C2-C3-C4 66°; C2-C3-C4-F5 66°; C3-C4-C6-C7 -91°, 0.83
- 3: H11-N1-C2-C3 -60°; N1-C2-C3-C4 -179°; C2-C3-C4-F5 175°; C3-C4-C6-C7 125°, 1.37
- 4: H11-N1-C2-C3 67°; N1-C2-C3-C4 -177°; C2-C3-C4-F5 177°; C3-C4-C6-C7 124°, 1.47
- 5: H11-N1-C2-C3 58°; N1-C2-C3-C4 79°; C2-C3-C4-F5 174°; C3-C4-C6-C7 113°, 2.05

## Nc1ccc([C@@H](F)CB(O)O)cc1

- 1: H14-N1-C2-C3 156°; C4-C5-C6-F7 7°; C5-C6-C8-B9 -60°; C6-C8-B9-O10 146°; C8-B9-O10-H21 178°, 0.00
- 2: H14-N1-C2-C3 156°; C4-C5-C6-F7 7°; C5-C6-C8-B9 -60°; C6-C8-B9-O10 148°; C8-B9-O10-H21 -3°, 12.26
- 3: H14-N1-C2-C3 156°; C4-C5-C6-F7 -27°; C5-C6-C8-B9 -60°; C6-C8-B9-O10 155°; C8-B9-O10-H21 -4°, 15.80

## Nc1ccc([C@@H](F)CBr)cc1

- 1: H12-N1-C2-C3 27°; C4-C5-C6-F7 -49°; C5-C6-C8-Br9 68°, 0.00
- 2: H12-N1-C2-C3 -26°; C4-C5-C6-F7 142°; C5-C6-C8-Br9 176°, 0.16
- 3: H12-N1-C2-C3 27°; C4-C5-C6-F7 156°; C5-C6-C8-Br9 -60°, 3.90